## Enthalpies of isomers, calculated (gas phase, 298.15 K)

### C6H7NO2 (±0.4 kcal/mol)

isomer: ΔH relative to the lowest isomer listed (kcal/mol)
CC#C[C@H]1C[C@@H]1[N+](=O)[O-]: 110.3
CO[C@H]1Cc2conc21: 83.6
2-methylperoxypyridine (COOc1ccccn1): 64.4
CO/N=C\c1ccco1: 54.6
C=Cc1cc(OC)no1: 48.3
CC#C[C@H]1NC(=O)[C@H]1O: 44.2
CC(=O)[C@H]1O[C@@H]1CC#N: 29.3
CC(=O)Cc1ccon1: 28.3
C[C@H](O)/C=C/C(=O)C#N: 22.6
CC(=O)/C=C\[C@H](O)C#N: 21.2
CCc1nc(C=O)co1: 6.4
CC(=O)/C=C(\O)CC#N: 0.0

### C9H18N2O2 (±0.2 kcal/mol)

CO/C(CC(N)=O)=N\CC(C)(C)C: 3.3
CO/C(CC(N)=O)=N/CC(C)(C)C: 0.0

### C7H11NO2 (±0.2 kcal/mol)

NC/C=C\C=C/CC(=O)O: 2.8
NC/C=C\C=C\CC(=O)O: 1.7
NC/C=C/C=C\CC(=O)O: 1.2
NC/C=C/C=C/CC(=O)O: 0.0

### C6H13FNP (±0.19 kcal/mol)

C/N=C(\CF)CP(C)C: 0.9
C/N=C(/CF)CP(C)C: 0.0

### C7H12N2OS (±0.2 kcal/mol)

C=C(C)[C@](N)(C#N)C[S@@](C)=O: 1.3
C=C(C)[C@](N)(C#N)C[S@](C)=O: 0.0

### C7H7FO (±0.19 kcal/mol)

FC/C=C\c1ccco1: 1.3
FC/C=C/c1ccco1: 0.0

### C15H27NO4S (±0.3 kcal/mol)

CO[C@H]1CC[C@H](OCS[C@@H]2C[C@@H](O)CC[C@H](C(N)=O)C2)C1: 3.4
CO[C@H]1CC[C@H](OCS[C@@H]2C[C@H](O)CC[C@@H](C(N)=O)C2)C1: 3.3
CO[C@H]1CC[C@H](OCS[C@@H]2C[C@H](O)CC[C@H](C(N)=O)C2)C1: 3.1
CO[C@H]1CC[C@H](OCS[C@H]2C[C@H](O)CC[C@H](C(N)=O)C2)C1: 0.0

### C7H17NO2 (±0.2 kcal/mol)

CC[C@H](O)[C@H](O)CN(C)C: 0.9
CC[C@H](O)[C@@H](O)CN(C)C: 0.0